Calculated bond dissociation enthalpies of C=C(C)COO (gas phase, 298.15 K, some bonds left out, ±0.4 kcal/mol):

bond: radicals formed | bond dissociation enthalpy (kcal/mol)
C-C: C=[C]COO + methyl radical ([CH3]) | 100.9
C-O: [CH2]C(=C)C + [O]O | 56.7
O-O: C=C(C)C[O] + hydroxyl radical ([OH]) | 44.3
C-H: [CH]=C(C)COO + hydrogen atom ([H]) | 112.4
C-H: [CH2]C(=C)COO + hydrogen atom ([H]) | 88.5
O-H: C=C(C)CO[O] + hydrogen atom ([H]) | 85.9